Calculated forces (±0.00018 hartree/bohr), one bond to hydrogen stretched or pressed. Atoms in the order of the SMILES, hydrogens last

molecule,bond,relaxed length (bohr),length (bohr),"force on H, away from its neighbour (hartree/bohr)",energy above the relaxed shape (hartree)
NCC(=C=O)c1ccc(Cl)cc1,C12–H20,2.043,1.880,0.0758,0.0057